Relaxed molecules: calculated positions (Å); atoms in the order of the SMILES, hydrogens last

# C=CN(C(=O)O)C(C)(C)C

Bonds of each atom but hydrogen, with their lengths:
C1: C2 1.329, H11 1.080, H12 1.081
C2: C1 1.329, N3 1.420, H13 1.080
N3: C2 1.420, C4 1.362, C7 1.497
C4: N3 1.362, O5 1.213, O6 1.355
O5: C4 1.213
O6: C4 1.355, H14 0.963
C7: N3 1.497, C8 1.526, C9 1.527, C10 1.529
C8: C7 1.526, H15 1.090, H16 1.088, H17 1.089
C9: C7 1.527, H18 1.090, H19 1.085, H20 1.089
C10: C7 1.529, H21 1.090, H22 1.091, H23 1.086

Double bonds: C1=C2, C4=O5

C1: at (-0.668, 2.291, -1.483)
C2: at (-0.528, 1.667, -0.318)
N3: at (-0.614, 0.261, -0.138)
C4: at (-1.661, -0.459, -0.628)
O5: at (-1.735, -1.669, -0.658)
O6: at (-2.680, 0.316, -1.073)
C7: at (0.548, -0.470, 0.459)
C8: at (1.539, 0.536, 1.038)
C9: at (0.082, -1.377, 1.596)
C10: at (1.252, -1.269, -0.638)
H11: at (-0.867, 1.756, -2.400)
H12: at (-0.623, 3.370, -1.518)
H13: at (-0.328, 2.231, 0.581)
H14: at (-3.351, -0.321, -1.339)
H15: at (1.106, 1.108, 1.858)
H16: at (2.383, -0.024, 1.435)
H17: at (1.914, 1.225, 0.283)
H18: at (-0.439, -0.791, 2.353)
H19: at (-0.578, -2.161, 1.239)
H20: at (0.954, -1.836, 2.060)
H21: at (2.119, -1.778, -0.218)
H22: at (1.596, -0.598, -1.426)
H23: at (0.583, -2.010, -1.065)

# CC(C)(C)COCS(C)(=O)=O

Bonds of each atom but hydrogen, with their lengths:
C1: C2 1.527, H12 1.091, H13 1.091, H14 1.088
C2: C1 1.527, C3 1.527, C4 1.525, C5 1.520
C3: C2 1.527, H15 1.090, H16 1.090, H17 1.092
C4: C2 1.525, H18 1.090, H19 1.090, H20 1.092
C5: C2 1.520, O6 1.432, H21 1.097, H22 1.092
O6: C5 1.432, C7 1.388
C7: O6 1.388, S8 1.799, H23 1.089, H24 1.094
S8: C7 1.799, C9 1.766, O10 1.435, O11 1.434
C9: S8 1.766, H25 1.087, H26 1.086, H27 1.087
O10: S8 1.435
O11: S8 1.434

Double bonds: S8=O10, S8=O11

C1: at (-1.455, 1.236, -0.256)
C2: at (-1.603, -0.246, 0.079)
C3: at (-2.616, -0.889, -0.865)
C4: at (-2.062, -0.414, 1.524)
C5: at (-0.275, -0.954, -0.137)
O6: at (0.712, -0.381, 0.728)
C7: at (1.997, -0.857, 0.507)
S8: at (2.875, 0.100, -0.738)
C9: at (2.813, 1.738, -0.081)
O10: at (2.111, 0.086, -1.953)
O11: at (4.234, -0.357, -0.731)
H12: at (-2.418, 1.740, -0.166)
H13: at (-1.094, 1.369, -1.277)
H14: at (-0.755, 1.719, 0.423)
H15: at (-2.313, -0.773, -1.906)
H16: at (-3.592, -0.420, -0.743)
H17: at (-2.727, -1.955, -0.657)
H18: at (-1.338, 0.016, 2.216)
H19: at (-3.020, 0.084, 1.675)
H20: at (-2.187, -1.470, 1.773)
H21: at (-0.371, -2.020, 0.103)
H22: at (0.043, -0.850, -1.177)
H23: at (2.577, -0.771, 1.425)
H24: at (2.033, -1.889, 0.146)
H25: at (3.310, 2.370, -0.813)
H26: at (1.772, 2.025, 0.035)
H27: at (3.344, 1.762, 0.867)